Geometry of OCCc1cc[nH]c1CO[C@@H]1CCC[C@@H]2CCCN[C@H]21, C16H26N2O2, computed (gas phase, Å, at the energy minimum):

46
C16H26N2O2
O -2.449 -0.288 -2.715
C -3.845 -0.318 -2.464
C -4.167 -1.059 -1.168
C -3.443 -0.446 -0.010
C -3.813 0.731 0.708
C -2.820 0.985 1.622
N -1.875 0.002 1.513
C -2.232 -0.858 0.509
C -1.377 -2.043 0.176
O -0.014 -1.827 0.505
C 0.603 -0.766 -0.210
C 1.105 -1.193 -1.577
C 1.805 -0.018 -2.254
C 2.940 0.500 -1.380
C 2.469 0.897 0.016
C 3.644 1.359 0.886
C 3.329 1.277 2.389
C 1.824 1.304 2.606
N 1.146 0.164 1.979
C 1.723 -0.254 0.682
H -2.046 0.058 -1.911
H -4.244 0.700 -2.413
H -4.297 -0.819 -3.318
H -3.884 -2.106 -1.284
H -5.246 -1.031 -1.003
H -4.709 1.312 0.569
H -2.709 1.783 2.335
H -0.930 0.048 1.889
H -1.498 -2.294 -0.881
H -1.668 -2.914 0.764
H -0.113 0.057 -0.333
H 1.801 -2.027 -1.453
H 0.271 -1.545 -2.186
H 1.081 0.782 -2.432
H 2.186 -0.318 -3.231
H 3.698 -0.285 -1.278
H 3.434 1.353 -1.851
H 1.756 1.724 -0.089
H 3.907 2.381 0.608
H 4.515 0.741 0.657
H 3.719 0.346 2.806
H 3.809 2.092 2.931
H 1.578 1.294 3.667
H 1.412 2.229 2.197
H 1.192 -0.628 2.605
H 2.433 -1.080 0.825

Rotational constants (GHz): 0.566, 0.228, 0.189